Computed positions (Å), relaxed molecules. Atoms in no particular order

atom	x (Å)	y (Å)	z (Å)
O1	1.737	0.648	2.665
C2	-2.088	0.997	-0.533
H3	0.422	-1.801	0.321
H4	1.706	1.731	0.444
H5	-4.627	0.125	-0.521
C6	0.153	0.313	0.035
C7	-0.763	1.316	-0.267
N8	3.761	0.415	-0.711
O9	4.139	1.250	0.091
O10	2.648	-1.097	1.582
C11	-1.602	-1.324	-0.206
H12	-4.084	-0.820	-1.901
O13	4.450	-0.261	-1.446
C14	-0.276	-1.012	0.067
C15	2.076	-0.041	1.569
C16	-2.527	-0.327	-0.511
N17	2.385	0.257	-0.847
C18	1.599	0.660	0.306
H19	2.218	-0.680	-1.186
H20	-0.441	2.348	-0.288
H21	-1.924	-2.356	-0.172
C22	-3.954	-0.671	-0.828
H23	-4.255	-1.589	-0.328
H24	-2.791	1.787	-0.761
H25	2.038	0.133	3.425

SMILES: Cc1ccc([C@H](N[N+](=O)[O-])C(=O)O)cc1

---

atom	x (Å)	y (Å)	z (Å)
C1	-1.237	-0.374	-1.015
H2	-1.600	1.950	-3.468
H3	2.325	-1.349	1.542
H4	-0.718	0.684	2.325
C5	-1.186	1.472	-2.595
C6	-1.723	0.289	-2.130
H7	1.232	1.801	-0.248
H8	-1.717	-1.293	-0.719
C9	0.322	0.428	2.120
H10	0.336	2.932	-2.225
C11	1.896	-0.860	0.666
C12	0.423	-0.521	0.922
H13	0.136	-2.259	2.153
H14	2.481	0.035	0.458
H15	-0.250	-2.540	0.457
H16	1.993	-1.533	-0.186
C17	-0.158	0.159	-0.312
C18	-0.108	2.004	-1.892
F19	-2.767	-0.252	-2.785
H20	0.869	1.353	1.944
C21	-0.315	-1.812	1.267
C22	0.396	1.360	-0.772
H23	-1.367	-1.628	1.485
H24	0.740	-0.047	3.009

SMILES: CC(C)(C)c1cccc(F)c1

---

atom	x (Å)	y (Å)	z (Å)
H1	-1.493	-1.077	-1.985
H2	2.240	1.931	-2.706
O3	-1.345	0.562	0.924
H4	-0.078	1.064	-2.601
C5	2.961	0.571	-1.218
O6	-1.445	-1.431	1.966
C7	1.361	-0.953	-0.304
C8	-1.996	0.020	-0.266
Cl9	4.579	1.188	-1.286
H10	-2.951	1.606	-0.640
C11	0.688	0.630	-1.976
C12	-1.078	-0.275	1.933
H13	0.679	0.716	2.570
C14	2.663	-0.469	-0.351
O15	-3.193	-0.568	0.086
H16	-1.055	-1.878	-0.477
H17	3.439	-0.893	0.270
H18	-0.791	1.285	3.347
H19	1.122	-1.767	0.370
C20	1.984	1.125	-2.035
H21	-0.103	-0.292	3.818
O22	-2.252	1.098	-1.064
C23	-1.049	-0.926	-1.001
C24	0.359	-0.411	-1.107
H25	-2.979	-1.252	0.735
C26	-0.270	0.396	2.998

SMILES: CC(=O)OC(O)(O)Cc1ccc(Cl)cc1